Relaxed molecules, calculated positions (Å). Atoms in the order of the SMILES, hydrogens last

C1: at (-0.256, 1.248, -2.542)
C2: at (0.020, 1.884, -1.404)
C3: at (1.137, 1.523, -0.463)
N4: at (2.018, 0.511, -1.029)
C5: at (0.469, 1.023, 0.819)
O6: at (-0.018, 1.791, 1.623)
N7: at (0.447, -0.334, 0.949)
C8: at (-0.329, -0.954, 1.959)
O9: at (-1.689, -1.207, 1.537)
C10: at (-1.881, -2.381, 0.932)
F11: at (-1.061, -2.565, -0.116)
F12: at (-3.126, -2.439, 0.500)
F13: at (-1.671, -3.421, 1.751)
H14: at (-1.087, 1.562, -3.155)
H15: at (0.322, 0.401, -2.881)
H16: at (-0.596, 2.710, -1.075)
H17: at (1.649, 2.446, -0.176)
H18: at (2.279, 0.773, -1.971)
H19: at (2.873, 0.455, -0.492)
H20: at (0.804, -0.862, 0.168)
H21: at (-0.426, -0.270, 2.792)
H22: at (0.122, -1.892, 2.271)

Bonds of each atom but hydrogen, with their lengths:
C1: C2 1.333, H14 1.079, H15 1.080
C2: C1 1.333, C3 1.504, H16 1.082
C3: C2 1.504, N4 1.456, C5 1.530, H17 1.094
N4: C3 1.456, H18 1.012, H19 1.011
C5: C3 1.530, O6 1.214, N7 1.363
O6: C5 1.214
N7: C5 1.363, C8 1.417, H20 1.008
C8: N7 1.417, O9 1.446, H21 1.082, H22 1.087
O9: C8 1.446, C10 1.335
C10: O9 1.335, F11 1.343, F12 1.319, F13 1.340
F11: C10 1.343
F12: C10 1.319
F13: C10 1.340

Double bonds: C1=C2, C5=O6

SMILES: C=C[C@H](N)C(=O)NCOC(F)(F)F

C1: at (-0.158, 2.838, -2.122)
Si2: at (-0.759, 1.109, -1.786)
C3: at (-0.603, 0.058, -3.324)
C4: at (-2.539, 1.112, -1.219)
C5: at (0.285, 0.368, -0.427)
C6: at (0.017, -0.733, 0.429)
C7: at (1.132, -0.876, 1.226)
C8: at (1.470, -1.809, 2.314)
C9: at (1.116, -1.445, 3.739)
C10: at (0.365, -2.531, 3.028)
N11: at (1.984, 0.101, 0.829)
N12: at (1.501, 0.867, -0.166)
H13: at (-0.709, 3.290, -2.949)
H14: at (0.901, 2.831, -2.376)
H15: at (-0.283, 3.471, -1.243)
H16: at (0.433, 0.020, -3.662)
H17: at (-1.210, 0.459, -4.137)
H18: at (-0.930, -0.966, -3.134)
H19: at (-3.196, 1.504, -1.997)
H20: at (-2.879, 0.103, -0.980)
H21: at (-2.666, 1.727, -0.328)
H22: at (-0.868, -1.346, 0.454)
H23: at (2.392, -2.360, 2.183)
H24: at (1.809, -1.727, 4.516)
H25: at (0.609, -0.504, 3.886)
H26: at (-0.644, -2.315, 2.716)
H27: at (0.546, -3.553, 3.321)
H28: at (2.888, 0.309, 1.212)

Bonds of each atom but hydrogen, with their lengths:
C1: Si2 1.861, H13 1.092, H14 1.089, H15 1.090
Si2: C1 1.861, C3 1.869, C4 1.868, C5 1.867
C3: Si2 1.869, H16 1.090, H17 1.091, H18 1.092
C4: Si2 1.868, H19 1.091, H20 1.091, H21 1.090
C5: Si2 1.867, C6 1.420, N12 1.340
C6: C5 1.420, C7 1.378, H22 1.077
C7: C6 1.378, C8 1.473, N11 1.356
C8: C7 1.473, C9 1.513, C10 1.501, H23 1.082
C9: C8 1.513, C10 1.500, H24 1.079, H25 1.079
C10: C8 1.501, C9 1.500, H26 1.078, H27 1.078
N11: C7 1.356, N12 1.345, H28 1.004
N12: C5 1.340, N11 1.345

Aromatic bonds: C5:C6, C5:N12, C6:C7, C7:N11, N11:N12

SMILES: C[Si](C)(C)c1cc(C2CC2)[nH]n1